# Computed conformers (isolated molecules, atoms numbered as in the SMILES, hydrogens last, ±0.4 kJ/mol)

## N[C@@H]1CCN[C@@H]2C[C@@H](O)C[C@@]2(O[C@@H]2CC[C@H](CCO)CN2)CC1

conformer	shape	relative energy (kJ/mol)
1	H24-N1-C2-C3 -175°; C7-C8-O9-H36 177°; C10-C11-O12-C13 65°; C11-O12-C13-C14 -132°; C15-C16-C17-C18 168°; O12 on C13 axial; C17 on C16 equatorial	0.0
2	H24-N1-C2-C3 72°; C7-C8-O9-H36 -63°; C10-C11-O12-C13 -37°; C11-O12-C13-C14 -143°; C15-C16-C17-C18 60°; O12 on C13 axial; C17 on C16 equatorial	12.4
3	H24-N1-C2-C3 -51°; C7-C8-O9-H36 178°; C10-C11-O12-C13 66°; C11-O12-C13-C14 -147°; C15-C16-C17-C18 165°	29.3
4	H24-N1-C2-C3 -51°; C7-C8-O9-H36 -60°; C10-C11-O12-C13 65°; C11-O12-C13-C14 -143°; C15-C16-C17-C18 153°	34.5
5	H24-N1-C2-C3 -53°; C7-C8-O9-H36 -62°; C10-C11-O12-C13 65°; C11-O12-C13-C14 -147°; C15-C16-C17-C18 76°	38.4

## N[C@@H]1CCN[C@@H]2C[C@H](O)C[C@]2(O[C@H]2CC[C@@H](CCO)CN2)CC1

conformer	shape	relative energy (kJ/mol)
1	H24-N1-C2-C3 62°; C7-C8-O9-H36 -66°; C10-C11-O12-C13 162°; C11-O12-C13-C14 141°; C15-C16-C17-C18 -173°; O12 on C13 equatorial; C17 on C16 axial; hydrogen bond O9-H···N5 2.21 Å	0.0
2	H24-N1-C2-C3 179°; C7-C8-O9-H36 -63°; C10-C11-O12-C13 -38°; C11-O12-C13-C14 176°; C15-C16-C17-C18 -165°; O12 on C13 equatorial; C17 on C16 axial	0.5
3	H24-N1-C2-C3 -53°; C7-C8-O9-H36 174°; C10-C11-O12-C13 -42°; C11-O12-C13-C14 169°; C15-C16-C17-C18 49°; O12 on C13 equatorial; C17 on C16 axial; hydrogen bond N1-H···O19 2.27 Å; hydrogen bond O19-H···N21 1.81 Å	1.0
4	H24-N1-C2-C3 177°; C7-C8-O9-H36 -60°; C10-C11-O12-C13 75°; C11-O12-C13-C14 161°; C15-C16-C17-C18 -59°; O12 on C13 equatorial; C17 on C16 axial; hydrogen bond O9-H···N5 2.16 Å	3.1
5	H24-N1-C2-C3 62°; C7-C8-O9-H36 -62°; C10-C11-O12-C13 21°; C11-O12-C13-C14 148°; C15-C16-C17-C18 -55°; O12 on C13 equatorial; C17 on C16 axial; hydrogen bond O9-H···N5 2.20 Å	3.8

## N[C@@H]1CCN[C@@H]2CS[C@@]12S

conformer	shape	relative energy (kJ/mol)
1	H11-N1-C2-C3 71°; S8-C9-S10-H22 -168°; N1 on C2 equatorial; C7 on C6 equatorial; S8 on C9 equatorial; S10 on C9 axial	0.0
2	H11-N1-C2-C3 -173°; S8-C9-S10-H22 -140°; N1 on C2 equatorial; C7 on C6 equatorial; S8 on C9 equatorial; S10 on C9 axial	3.6
3	H11-N1-C2-C3 -54°; S8-C9-S10-H22 -167°; N1 on C2 equatorial; C7 on C6 equatorial; S8 on C9 equatorial; S10 on C9 axial	4.8
4	H11-N1-C2-C3 52°; S8-C9-S10-H22 52°; N1 on C2 equatorial; C7 on C6 equatorial; S8 on C9 equatorial; S10 on C9 axial	8.8
5	H11-N1-C2-C3 -164°; S8-C9-S10-H22 69°; N1 on C2 equatorial; C7 on C6 equatorial; S8 on C9 equatorial; S10 on C9 axial	16.1

## N[C@@H]1CCN[C@@H]2CS[C@]12S

conformer	shape	relative energy (kJ/mol)
1	H11-N1-C2-C3 179°; S8-C9-S10-H22 170°	0.0
2	H11-N1-C2-C3 -55°; S8-C9-S10-H22 170°	2.9
3	H11-N1-C2-C3 52°; S8-C9-S10-H22 -78°	6.8
4	H11-N1-C2-C3 55°; S8-C9-S10-H22 -92°	7.6
5	H11-N1-C2-C3 178°; S8-C9-S10-H22 176°	14.7

## N[C@@H]1CCN[C@H]2CS[C@]12S

conformer	shape	relative energy (kJ/mol)
1	H11-N1-C2-C3 55°; S8-C9-S10-H22 172°; N1 on C2 axial; C7 on C6 equatorial; S8 on C9 equatorial; S10 on C9 axial	0.0
2	H11-N1-C2-C3 -70°; S8-C9-S10-H22 -53°; N1 on C2 axial; C7 on C6 equatorial; S8 on C9 equatorial; S10 on C9 axial	3.7
3	H11-N1-C2-C3 171°; S8-C9-S10-H22 -53°; N1 on C2 axial; C7 on C6 equatorial; S8 on C9 equatorial; S10 on C9 axial	6.2
4	H11-N1-C2-C3 -65°; S8-C9-S10-H22 170°; N1 on C2 axial; C7 on C6 equatorial; S8 on C9 equatorial; S10 on C9 axial	10.9

## N[C@@H]1CCN[C@@H]2CS[C@@H]3CCCCO[C@@H]3[C@H]12

conformer	shape	relative energy (kJ/mol)
1	H17-N1-C2-C3 -171°; hydrogen bond N5-H···O14 2.28 Å	0.0
2	H17-N1-C2-C3 58°	5.2
3	H17-N1-C2-C3 -50°	11.4
4	H17-N1-C2-C3 171°; hydrogen bond N1-H···O14 2.13 Å	11.7
5	H17-N1-C2-C3 -171°	15.5